Reaction thermochemistry, calculated (gas phase, 298.15 K, ±0.6 kcal/mol)

reaction: ΔH (kcal/mol); ΔG (kcal/mol); log10 K
CN[N+](=O)[O-] + CSCC(C)=O -> CSCC(=O)CN[N+](=O)[O-] + C: -3.7; -0.6; 0.4
CSCC(O)(O)CN[N+](=O)[O-] -> CSCC(=O)CN[N+](=O)[O-] + O: 7.7; -4.0; 3.0
CC(C)(C)CC(Br)C(C#N)C=O -> CC(C)(C)C=CC(C#N)C=O + Br: 13.2; 1.8; -1.3
CC(C)(C)C(O)CC(C#N)C=O -> CC(C)(C)C=CC(C#N)C=O + O: 11.3; -0.7; 0.5
NCC(O)C1CCCC1 -> NCC(=O)C1CCCC1 + [H][H]: 15.4; 6.1; -4.5
N#CC(O)(CN)C1CCCC1 -> NCC(=O)C1CCCC1 + C#N: 14.4; 2.3; -1.7
N#Cc1nc(CN)c([N+](=O)[O-])s1 + O -> N#Cc1nc(CN)cs1 + O[N+](=O)[O-]: 21.0; 19.6; -14.4
N#Cc1nc(C(N)Cl)cs1 + Cl -> N#Cc1nc(CN)cs1 + ClCl: 33.0; 32.1; -23.5
COC(O)(CCCl)C(O)Cl + Cl -> COC(O)(CO)CCCl + ClCl: 31.3; 30.1; -22.1
CCCl + COC(C)(O)CO -> COC(O)(CO)CCCl + C: -1.0; 1.5; -1.1
C=CC(OC=N)C(C)(C)Cl + Cl -> C=CC(OC=N)C(C)C + ClCl: 32.0; 31.0; -22.7
CC(C)C(OC=N)C(C)Br -> C=CC(OC=N)C(C)C + Br: 19.5; 8.2; -6.0
CCc1nc2ccc(C=O)c([N+](=O)[O-])c2[nH]1 + O -> CCc1nc2ccc(C=O)cc2[nH]1 + O[N+](=O)[O-]: 26.5; 24.8; -18.2
CCc1nc2ccc(C(O)C#N)cc2[nH]1 -> CCc1nc2ccc(C=O)cc2[nH]1 + C#N: 8.5; -2.4; 1.7